Conformers, computed (gas phase, atoms numbered as in the SMILES, hydrogens last, ±0.4 kJ/mol)

O=C(Cl)n1cc(/C=N\O)c(CCl)c1CO

conformer,shape,relative energy (kJ/mol)
1,O1-C2-N4-C5 -173°; C5-C6-C7-N8 3°; C7-N8-O9-H18 -180°; C6-C10-C11-Cl12 -76°; C10-C13-C14-O15 108°; hydrogen bond O15-H···O1 2.08 Å,0.00
2,O1-C2-N4-C5 174°; C5-C6-C7-N8 4°; C7-N8-O9-H18 180°; C6-C10-C11-Cl12 -71°; C10-C13-C14-O15 -109°; hydrogen bond O15-H···O1 2.07 Å,3.31
3,O1-C2-N4-C5 171°; C5-C6-C7-N8 -4°; C7-N8-O9-H18 -180°; C6-C10-C11-Cl12 87°; C10-C13-C14-O15 7°,9.61
4,O1-C2-N4-C5 172°; C5-C6-C7-N8 -125°; C7-N8-O9-H18 178°; C6-C10-C11-Cl12 78°; C10-C13-C14-O15 -108°; hydrogen bond O15-H···O1 2.09 Å,14.83

O=C(Cl)n1nc([N+](=O)[O-])nc1Br

conformer,shape,relative energy (kJ/mol)
1,O1-C2-N4-N5 -180°; N5-C6-N7-O8 179°,0.00
2,O1-C2-N4-N5 -1°; N5-C6-N7-O8 0°,18.48

12
O=C(Cl)n1nc([N+](=O)[O-])nc1Br conformer 1, 0.00 kJ/mol
O 2.8861 -1.1954 -0.6831
C 2.0644 -0.3927 -0.9677
Cl 2.2154 0.7447 -2.2534
N 0.8363 -0.2761 -0.2660
N -0.1054 0.6448 -0.6033
C -1.0338 0.3929 0.2776
N -2.2708 1.1681 0.2913
O -3.0893 0.8626 1.1386
O -2.3703 2.0484 -0.5444
N -0.8047 -0.6024 1.1662
C 0.3813 -1.0134 0.8076
Br 1.2909 -2.3815 1.6366

12
O=C(Cl)n1nc([N+](=O)[O-])nc1Br conformer 2, 18.48 kJ/mol
O 2.3875 -0.5497 -1.6744
C 1.2326 -0.7540 -1.7900
Cl 0.5407 -1.5461 -3.1605
N 0.2919 -0.3598 -0.7892
N 0.8369 0.2513 0.3026
C -0.2200 0.4878 1.0244
N -0.1021 1.1506 2.3205
O 1.0210 1.4583 2.6747
O -1.1413 1.3341 2.9273
N -1.4172 0.0995 0.5293
C -1.0800 -0.4324 -0.6133
Br -2.3499 -1.1396 -1.7513

O=C(Cn1cc(CO)c2cnncc21)c1ccccc1Br

conformer,shape,relative energy (kJ/mol)
1,O1-C2-C3-N4 142°; C2-C3-N4-C5 101°; C5-C6-C7-O8 122°; C6-C7-O8-H27 -53°; O1-C2-C15-C16 -60°,0.00
2,O1-C2-C3-N4 -142°; C2-C3-N4-C5 -88°; C5-C6-C7-O8 42°; C6-C7-O8-H27 49°; O1-C2-C15-C16 70°,1.60
3,O1-C2-C3-N4 121°; C2-C3-N4-C5 -72°; C5-C6-C7-O8 -121°; C6-C7-O8-H27 53°; O1-C2-C15-C16 -68°,2.49
4,O1-C2-C3-N4 -143°; C2-C3-N4-C5 -102°; C5-C6-C7-O8 -20°; C6-C7-O8-H27 -66°; O1-C2-C15-C16 61°,3.10
5,O1-C2-C3-N4 -142°; C2-C3-N4-C5 -102°; C5-C6-C7-O8 119°; C6-C7-O8-H27 173°; O1-C2-C15-C16 60°,3.45